**Enthalpies of homolysis, calculated (isolated molecules, 298.15 K, machine-learned potential, ±2 kJ/mol)**

**C=C(C)C=C(C)C1CC1**

bond: radicals formed | enthalpy of homolysis (kJ/mol)
- C-H: [CH]=C(C)C=C(C)C1CC1 + hydrogen atom, [H] | 467.9
- C-C: C=[C]C + [CH]=C(C)C1CC1 | 463.7
- C-H: C=C(C)C=C(C)C1[CH]C1 + hydrogen atom, [H] | 452.8
- C-C: C=C(C)C=[C]C + [CH]1CC1 | 437.0
- C-H: C=C(C)[C]=C(C)C1CC1 + hydrogen atom, [H] | 419.3
- C-C: C=C(C)C=[C]C1CC1 + methyl radical, [CH3] | 395.4
- C-H: C=C(C)C=C(C)[C]1CC1 + hydrogen atom, [H] | 380.3
- C-H: [CH2]C(=C)C=C(C)C1CC1 + hydrogen atom, [H] | 371.1
- C-C: C=[C]C=C(C)C1CC1 + methyl radical, [CH3] | 366.5
- C-H: [CH2]C(=CC(=C)C)C1CC1 + hydrogen atom, [H] | 351.0

**CC#CC1CCC(=O)N1**

- C-C: methyl radical, [CH3] + [C]#CC1CCC(=O)N1 | 527.1
- C-C: [C]#CC + O=C1CC[CH]N1 | 487.7
- N-H: CC#CC1CCC(=O)[N]1 + hydrogen atom, [H] | 458.3
- C-H: CC#CC1[CH]CC(=O)N1 + hydrogen atom, [H] | 416.0
- C-H: CC#CC1C[CH]C(=O)N1 + hydrogen atom, [H] | 401.0
- C-H: [CH2]C#CC1CCC(=O)N1 + hydrogen atom, [H] | 381.8
- C-H: CC#C[C]1CCC(=O)N1 + hydrogen atom, [H] | 340.6

**FC(F)C1CC=CCC1**

- C-F: fluorine atom, [F] + F[CH]C1CC=CCC1 | 509.8
- C-H: FC(F)C1C[C]=CCC1 + hydrogen atom, [H] | 459.9
- C-H: FC(F)C1CC=[C]CC1 + hydrogen atom, [H] | 459.8
- C-H: F[C](F)C1CC=CCC1 + hydrogen atom, [H] | 423.9
- C-H: FC(F)C1[CH]CC=CC1 + hydrogen atom, [H] | 415.8
- C-H: FC(F)[C]1CC=CCC1 + hydrogen atom, [H] | 413.6
- C-C: F[CH]F + [CH]1CC=CCC1 | 398.7
- C-H: FC(F)C1[CH]C=CCC1 + hydrogen atom, [H] | 353.7
- C-H: FC(F)C1C[CH]C=CC1 + hydrogen atom, [H] | 352.4

**CCCC#CCN(C)C**

- C-C: [CH2]CC + [C]#CCN(C)C | 519.1
- C-C: [C]#CCCC + [CH2]N(C)C | 484.0
- C-H: [CH2]CCC#CCN(C)C + hydrogen atom, [H] | 425.1
- C-H: C[CH]CC#CCN(C)C + hydrogen atom, [H] | 417.6
- C-H: [CH2]N(C)CC#CCCC + hydrogen atom, [H] | 390.8
- C-C: methyl radical, [CH3] + [CH2]CC#CCN(C)C | 379.7
- C-H: CC[CH]C#CCN(C)C + hydrogen atom, [H] | 373.0
- C-H: CCCC#C[CH]N(C)C + hydrogen atom, [H] | 342.5
- C-N: CCCC#CC[N]C + methyl radical, [CH3] | 336.6
- C-C: ethyl radical, [CH2]C + [CH2]C#CCN(C)C | 326.5
- C-N: [CH2]C#CCCC + C[N]C | 283.4